## Enthalpies of isomers of C6H10O2, calculated (gas phase, 298.15 K, ±0.008 eV)

isomer: ΔH relative to the lowest isomer listed (eV)
C/C=C/COC(C)=O: 0.000
C/C=C\COC(C)=O: 0.046